Enthalpies of isomers of C13H12N2O, computed (isolated molecules, 298.15 K, ±0.011 eV)

isomer	ΔH relative to the lowest isomer listed (eV)
CC(=O)N/C=C/C=C/c1ccc(C#N)cc1	0.000
CC(=O)N/C=C\C=C\c1ccc(C#N)cc1	0.039
CC(=O)N/C=C/C=C\c1ccc(C#N)cc1	0.090
CC(=O)N/C=C\C=C/c1ccc(C#N)cc1	0.126